**Reaction thermochemistry, calculated (gas phase, 298.15 K, from a machine-learned potential, ±0.6 kcal/mol)**

reaction,reaction enthalpy (kcal/mol),Gibbs energy of reaction (kcal/mol)
CC(C)(C)C=C(Cl)CO = CC(C)(C)C=C=CO + Cl,23.0,11.9
CC(C)(C)C(Br)C=CO = CC(C)(C)C=C=CO + Br,30.8,19.4
CC(C)(C)CC=CO = CC(C)(C)C=C=CO + [H][H],42.8,33.3
CC(C)(C)CC(Cl)=CO = CC(C)(C)C=C=CO + Cl,30.2,18.4